Molecules relaxed and distorted, calculated positions (Å). Atoms in the order of the SMILES, hydrogens last

C[S@](=O)[C@H]1CC[C@H](F)C1

5.072 eV higher:
atom,x (Å),y (Å),z (Å)
C1,-1.973,0.049,2.119
S2,-0.608,-0.975,1.469
O3,0.578,-0.496,2.417
C4,-0.433,-0.421,-0.012
C5,0.288,1.170,-0.218
C6,1.318,0.741,-0.965
C7,1.229,-0.270,-1.858
F8,0.355,-0.011,-2.893
C9,0.570,-1.374,-0.897
H10,-2.879,0.085,1.667
H11,-1.618,1.262,1.920
H12,-2.072,-0.044,3.094
H13,-1.402,-0.280,-0.421
H14,-0.459,1.898,-0.861
H15,0.458,1.544,0.820
H16,2.387,0.832,-0.431
H17,1.696,1.657,-1.611
H18,2.016,-0.850,-2.356
H19,0.041,-2.138,-1.304
H20,1.397,-1.719,-0.142

Relaxed:
atom,x (Å),y (Å),z (Å)
C1,-1.996,0.192,2.069
S2,-0.718,-0.974,1.592
O3,0.510,-0.589,2.337
C4,-0.487,-0.388,-0.108
C5,0.120,1.031,-0.180
C6,1.441,0.872,-0.948
C7,1.255,-0.395,-1.755
F8,0.421,-0.115,-2.843
C9,0.515,-1.317,-0.812
H10,-2.884,0.021,1.462
H11,-1.626,1.208,1.949
H12,-2.218,-0.002,3.116
H13,-1.467,-0.441,-0.584
H14,-0.561,1.698,-0.703
H15,0.302,1.431,0.816
H16,2.264,0.717,-0.250
H17,1.678,1.722,-1.583
H18,2.174,-0.813,-2.160
H19,0.043,-2.150,-1.328
H20,1.231,-1.711,-0.087

Nc1ccc(C[C@H](CC=O)C(F)(F)F)cc1

5.041 eV higher:
atom,x (Å),y (Å),z (Å)
N1,-3.964,1.028,-1.646
C2,-2.792,0.486,-0.825
C3,-2.468,1.215,0.175
C4,-1.360,0.730,0.892
C5,-0.601,-0.534,0.497
C6,0.642,-0.941,1.405
C7,1.908,-0.059,0.980
C8,2.184,-0.132,-0.568
C9,1.334,0.942,-1.284
O10,1.061,1.959,-0.894
C11,3.108,-0.560,1.765
F12,4.238,0.233,1.482
F13,2.922,-0.409,2.963
F14,3.338,-1.726,1.286
C15,-1.122,-1.084,-0.497
C16,-2.156,-0.685,-1.164
H17,-4.623,1.448,-1.033
H18,-4.349,0.307,-2.287
H19,-2.876,2.121,0.419
H20,-1.020,1.321,1.754
H21,0.502,-0.755,2.371
H22,0.822,-1.833,1.123
H23,1.695,0.989,1.136
H24,3.141,0.034,-0.866
H25,1.881,-1.080,-1.091
H26,1.408,0.839,-2.413
H27,-0.523,-2.082,-0.851
H28,-2.499,-1.307,-2.189

Relaxed:
atom,x (Å),y (Å),z (Å)
N1,-3.910,0.915,-1.674
C2,-2.837,0.440,-0.917
C3,-2.380,1.154,0.195
C4,-1.278,0.713,0.909
C5,-0.592,-0.446,0.544
C6,0.641,-0.879,1.288
C7,1.877,-0.059,0.886
C8,2.126,-0.096,-0.619
C9,1.405,1.000,-1.367
O10,1.065,2.046,-0.873
C11,3.093,-0.549,1.633
F12,4.174,0.199,1.374
F13,2.909,-0.522,2.958
F14,3.410,-1.813,1.307
C15,-1.057,-1.153,-0.561
C16,-2.161,-0.721,-1.288
H17,-4.543,1.508,-1.164
H18,-4.406,0.202,-2.180
H19,-2.888,2.062,0.493
H20,-0.936,1.289,1.759
H21,0.486,-0.779,2.361
H22,0.840,-1.932,1.083
H23,1.741,0.982,1.183
H24,3.187,0.049,-0.844
H25,1.851,-1.061,-1.044
H26,1.243,0.809,-2.442
H27,-0.556,-2.067,-0.860
H28,-2.504,-1.290,-2.143

C=C(C)[C@H]1NC(=O)[C@@H]1OC(F)(F)F

0.419 eV higher:
atom,x (Å),y (Å),z (Å)
C1,0.485,1.614,-1.939
C2,0.713,0.454,-1.215
C3,0.987,-0.881,-1.786
C4,0.602,0.490,0.274
N5,0.425,1.853,0.903
C6,-0.742,1.625,1.498
O7,-1.483,2.222,2.202
C8,-0.807,0.166,0.909
O9,-0.841,-0.765,1.920
C10,-1.045,-2.077,1.584
F11,-2.218,-2.161,0.922
F12,-1.033,-2.845,2.626
F13,-0.089,-2.502,0.744
H14,0.556,1.555,-3.012
H15,0.252,2.537,-1.487
H16,0.227,-1.565,-1.606
H17,1.087,-0.793,-2.901
H18,1.884,-1.282,-1.387
H19,1.389,-0.105,0.762
H20,1.043,2.637,0.894
H21,-1.550,-0.018,0.183

Relaxed:
atom,x (Å),y (Å),z (Å)
C1,0.505,1.578,-1.937
C2,0.700,0.477,-1.210
C3,0.999,-0.858,-1.819
C4,0.609,0.497,0.288
N5,0.465,1.810,0.915
C6,-0.750,1.585,1.491
O7,-1.479,2.237,2.182
C8,-0.789,0.158,0.900
O9,-0.819,-0.801,1.942
C10,-1.040,-2.069,1.561
F11,-2.202,-2.218,0.922
F12,-1.049,-2.826,2.638
F13,-0.088,-2.522,0.733
H14,0.565,1.544,-3.016
H15,0.278,2.530,-1.479
H16,0.203,-1.573,-1.608
H17,1.111,-0.776,-2.897
H18,1.917,-1.278,-1.403
H19,1.397,-0.109,0.739
H20,1.044,2.633,0.889
H21,-1.575,-0.016,0.169

C=C/C=C(\C(=O)O)C(=O)CC

5.825 eV higher:
atom,x (Å),y (Å),z (Å)
C1,2.509,-1.705,-1.452
C2,1.748,-1.682,-0.260
C3,0.942,-0.378,-0.143
C4,0.145,-0.203,0.932
C5,-0.001,-1.062,2.112
O6,0.446,-2.096,2.255
O7,-0.464,-0.661,3.081
C8,-0.785,1.088,0.752
O9,-1.417,1.497,1.996
C10,-0.879,1.950,-0.326
C11,-1.832,1.050,-1.336
H12,2.265,-1.009,-2.114
H13,3.133,-2.529,-1.654
H14,1.797,-2.482,0.511
H15,0.875,0.230,-1.018
H16,-0.888,0.265,2.951
H17,0.066,2.025,-0.903
H18,-1.387,2.749,-0.200
H19,-2.015,1.636,-2.243
H20,-2.915,0.964,-0.798
H21,-1.469,0.282,-1.756

Relaxed:
atom,x (Å),y (Å),z (Å)
C1,2.460,-1.709,-1.473
C2,1.773,-1.595,-0.326
C3,0.864,-0.482,-0.146
C4,0.074,-0.180,0.914
C5,0.028,-1.071,2.135
O6,0.520,-2.171,2.149
O7,-0.588,-0.580,3.204
C8,-0.737,1.066,0.865
O9,-1.325,1.474,1.863
C10,-0.904,1.834,-0.425
C11,-1.854,1.114,-1.384
H12,2.346,-0.987,-2.272
H13,3.144,-2.528,-1.638
H14,1.873,-2.316,0.467
H15,0.845,0.202,-0.986
H16,-0.965,0.297,2.968
H17,0.058,2.013,-0.902
H18,-1.318,2.799,-0.142
H19,-2.008,1.715,-2.278
H20,-2.821,0.956,-0.911
H21,-1.463,0.144,-1.686